# Electron affinities of radicals, calculated (isolated molecules, 298.15 K, from a machine-learned potential, ±0.02 eV)

{"radical": "C1C[N]CCC2COCC2C1", "anion": "C1C[N-]CCC2COCC2C1", "electron_affinity_ev": 0.861}
{"radical": "C1C[N]CCC2SCCC2C1", "anion": "C1C[N-]CCC2SCCC2C1", "electron_affinity_ev": 0.928}
{"radical": "C1C[N]CCC2NCSCC2C1", "anion": "C1C[N-]CCC2NCSCC2C1", "electron_affinity_ev": 0.977}
{"radical": "C1C[N]CCC2CSCC2C1", "anion": "C1C[N-]CCC2CSCC2C1", "electron_affinity_ev": 1.004}